Computed reaction enthalpies from bond strengths (gas phase, 298.15 K, bond dissociation enthalpies in kJ/mol, machine-learned potential, ±2 kJ/mol)

COc1nc2ccc(C3CC3)cc2[nH]1 + ammonia (N) -> methylamine (CN) + Oc1nc2ccc(C3CC3)cc2[nH]1
Broken: C-O in COc1nc2ccc(C3CC3)cc2[nH]1 238.7, N-H in ammonia (N) 448.6
Formed: C-N in methylamine (CN) 352.4, O-H in Oc1nc2ccc(C3CC3)cc2[nH]1 330.7
ΔH = 687.3 - 683.1 = 4.2 kJ/mol

COc1nc2ccc(CO)cc2[nH]1 + hydrogen chloride (Cl) -> chloromethane (CCl) + OCc1ccc2nc(O)[nH]c2c1
Broken: C-O in COc1nc2ccc(CO)cc2[nH]1 245.5, Cl-H in hydrogen chloride (Cl) 431.1
Formed: C-Cl in chloromethane (CCl) 349.7, O-H in OCc1ccc2nc(O)[nH]c2c1 338.0
ΔH = 676.6 - 687.7 = -11.1 kJ/mol